Calculated deprotonation enthalpies (isolated molecules, 298.15 K, ±0.4 kcal/mol)

NC(O)CCF

ion formed    atom  deprotonation enthalpy (kcal/mol)
NC([O-])CCF   O     366.3
[NH-]C(O)CCF  N     377.0

C#CCNCCN

ion formed    atom  deprotonation enthalpy (kcal/mol)
[C-]#CCNCCN   C     375.3
C#CC[N-]CCN   N     380.5
C#CCNCC[NH-]  N     389.8

CCCNCS

ion formed  atom  deprotonation enthalpy (kcal/mol)
CCCNC[S-]   S     351.7

C#CC(C)CCC(C)C

ion formed         atom  deprotonation enthalpy (kcal/mol)
[C-]#CC(C)CCC(C)C  C     378.1

CC(=O)C(CF)CC=O

ion formed            atom  deprotonation enthalpy (kcal/mol)
CC(=O)C([CH-]C=O)CF   C     347.8
CC(=O)[C-](CF)CC=O    C     347.8
[CH2-]C(=O)C(CF)CC=O  C     356.3